Enthalpies of homolysis of COC(=O)c1cccc2ccc(S)cc12, calculated (isolated molecules, 298.15 K, machine-learned potential, ±0.6 kcal/mol)

bond: radicals formed | enthalpy of homolysis (kcal/mol)
C-O: methyl radical ([CH3]) + [O]C(=O)c1cccc2ccc(S)cc12 | 86.5
C-O: methoxy radical (C[O]) + O=[C]c1cccc2ccc(S)cc12 | 98.3
C-C: CO[C]=O + Sc1ccc2ccc[c]c2c1 | 106.0
C-S: COC(=O)c1cccc2cc[c]cc12 + sulfanyl radical ([SH]) | 88.3
C-H: [CH2]OC(=O)c1cccc2ccc(S)cc12 + hydrogen atom ([H]) | 99.1
C-H: COC(=O)c1[c]ccc2ccc(S)cc12 + hydrogen atom ([H]) | 112.8
C-H: COC(=O)c1c[c]cc2ccc(S)cc12 + hydrogen atom ([H]) | 113.3
C-H: COC(=O)c1cc[c]c2ccc(S)cc12 + hydrogen atom ([H]) | 113.0
C-H: COC(=O)c1cccc2[c]cc(S)cc12 + hydrogen atom ([H]) | 113.2
C-H: COC(=O)c1cccc2c[c]c(S)cc12 + hydrogen atom ([H]) | 113.4
S-H: COC(=O)c1cccc2ccc([S])cc12 + hydrogen atom ([H]) | 80.9
C-H: COC(=O)c1cccc2ccc(S)[c]c12 + hydrogen atom ([H]) | 112.1